One bond to hydrogen stretched or pressed: calculated positions (Å) and forces (eV/Å, ±0.009); atoms in the order of the SMILES, hydrogens last

molecule                          bond    relaxed length (Å)  length (Å)  force on H, away from its neighbour (eV/Å)  energy above the relaxed shape (eV)
O=CC/C=C\Oc1ccccc1                C5–H17  1.082               1.192       -2.783                                      0.169
C=C(C1CC1)S(C)(=O)=O              C4–H13  1.080               0.950       6.676                                       0.381
O=[N+]([O-])Oc1ccc(-c2ccccc2)cc1  C6–H17  1.080               0.951       6.672                                       0.379
COCC(=O)O/N=C/C1CC1               C8–H17  1.089               1.307       -3.943                                      0.527
CS[C@@H]1CC[C@H]1C1CC1            C1–H12  1.087               1.195       -2.647                                      0.158
C/C=C\C=C\c1ccc(F)cc1             C8–H21  1.079               0.993       3.962                                       0.158

# O=CC/C=C\Oc1ccccc1

atom  x (Å)   y (Å)   z (Å)   Fx (eV/Å)  Fy (eV/Å)  Fz (eV/Å)
O1    2.369   -1.894  -3.437  -0.016     0.016      -0.010
C2    1.600   -1.004  -3.706  0.001      -0.030     0.020
C3    0.304   -0.743  -2.985  0.025      0.017      -0.008
C4    0.054   -1.675  -1.848  0.005      -0.108     0.057
C5    -0.387  -1.286  -0.656  -0.437     -1.558     1.989
O6    -0.721  0.021   -0.412  -0.003     -0.140     0.071
C7    -0.561  0.478   0.874   0.012      0.006      -0.005
C8    -1.370  1.543   1.256   -0.025     0.009      -0.035
C9    -1.241  2.075   2.530   -0.019     0.028      0.014
C10   -0.315  1.547   3.425   0.030      -0.033     0.003
C11   0.492   0.488   3.029   -0.020     0.027      -0.004
C12   0.381   -0.050  1.749   0.019      -0.009     0.023
H13   1.816   -0.312  -4.539  0.000      0.004      -0.001
H14   -0.487  -0.809  -3.742  -0.007     0.001      0.000
H15   0.302   0.296   -2.652  -0.001     0.011      0.002
H16   0.246   -2.727  -1.993  -0.006     0.017      0.001
H17   -0.576  -2.039  0.248   0.428      1.753      -2.119
H18   -2.088  1.934   0.549   0.008      -0.008     0.012
H19   -1.871  2.902   2.828   0.012      -0.019     -0.007
H20   -0.220  1.959   4.419   -0.001     0.005      0.002
H21   1.224   0.079   3.711   0.000      -0.001     -0.002
H22   1.031   -0.853  1.433   -0.006     0.011      -0.003

# C=C(C1CC1)S(C)(=O)=O

atom  x (Å)   y (Å)   z (Å)   Fx (eV/Å)  Fy (eV/Å)  Fz (eV/Å)
C1    1.158   0.301   -1.652  0.020      -0.040     0.029
C2    0.350   -0.248  -0.746  0.026      0.028      -0.004
C3    -1.064  0.090   -0.472  -0.063     -0.023     -0.023
C4    -1.387  1.217   0.484   -5.031     -3.324     -2.358
C5    -1.661  1.366   -0.984  -0.067     -0.030     -0.036
S6    1.010   -1.573  0.235   0.046      0.022      -0.031
C7    1.096   -0.881  1.858   0.006      -0.023     0.003
O8    2.348   -1.852  -0.195  -0.032     0.004      0.014
O9    0.025   -2.616  0.256   -0.013     -0.015     0.010
H10   0.797   1.069   -2.321  -0.003     0.013      -0.009
H11   2.182   -0.030  -1.740  -0.021     0.005      -0.006
H12   -1.718  -0.769  -0.420  -0.008     -0.003     -0.014
H13   -0.654  1.707   0.838   5.173      3.430      2.459
H14   -2.223  1.085   1.153   -0.057     -0.052     -0.054
H15   -1.026  2.037   -1.540  -0.002     0.002      0.018
H16   -2.687  1.331   -1.317  0.035      -0.011     -0.001
H17   0.107   -0.543  2.154   -0.008     -0.003     0.006
H18   1.432   -1.689  2.504   -0.003     0.004      -0.001
H19   1.814   -0.067  1.858   0.003      0.016      -0.003

# O=[N+]([O-])Oc1ccc(-c2ccccc2)cc1

atom  x (Å)   y (Å)   z (Å)   Fx (eV/Å)  Fy (eV/Å)  Fz (eV/Å)
O1    0.972   6.035   0.037   -0.003     -0.007     -0.003
N2    0.558   4.927   -0.116  -0.006     0.004      0.010
O3    -0.397  4.519   -0.714  0.005      0.003      0.000
O4    1.384   3.945   0.558   -0.007     0.006      0.012
C5    0.932   2.639   0.380   0.017      -0.119     -0.088
C6    0.130   2.069   1.354   1.914      -3.482     -5.070
C7    -0.256  0.743   1.215   0.056      -0.032     -0.107
C8    0.149   -0.010  0.110   -0.026     -0.013     0.021
C9    -0.269  -1.421  -0.037  0.010      -0.017     -0.029
C10   -0.324  -2.269  1.071   0.002      0.024      -0.014
C11   -0.714  -3.595  0.930   -0.015     -0.050     0.014
C12   -1.057  -4.094  -0.322  0.015      0.031      -0.009
C13   -1.005  -3.258  -1.433  -0.004     -0.005     0.022
C14   -0.613  -1.933  -1.291  -0.004     -0.009     0.028
C15   0.959   0.596   -0.856  0.006      -0.014     -0.003
C16   1.355   1.920   -0.726  0.016      0.025      -0.011
H17   -0.148  2.591   2.099   -1.963     3.636      5.239
H18   -0.896  0.294   1.961   -0.012     -0.001     0.011
H19   -0.038  -1.895  2.044   0.005      0.004      0.013
H20   -0.742  -4.241  1.796   -0.001     0.016      -0.016
H21   -1.361  -5.125  -0.432  -0.002     -0.007     0.000
H22   -1.277  -3.635  -2.408  -0.004     -0.004     -0.008
H23   -0.598  -1.282  -2.155  0.003      0.010      -0.013
H24   1.301   0.017   -1.703  -0.002     0.010      0.005
H25   1.991   2.391   -1.461  -0.001     -0.005     -0.005

# COCC(=O)O/N=C/C1CC1

atom  x (Å)   y (Å)   z (Å)   Fx (eV/Å)  Fy (eV/Å)  Fz (eV/Å)
C1    3.507   3.050   -0.464  0.008      -0.031     0.000
O2    3.090   2.589   0.809   0.011      0.016      -0.020
C3    2.492   1.335   0.761   -0.003     -0.031     0.033
C4    1.078   1.368   0.200   0.032      -0.061     0.027
O5    0.520   2.313   -0.262  -0.040     0.054      -0.036
O6    0.556   0.113   0.327   0.016      0.112      -0.052
N7    -0.731  -0.005  -0.269  0.141      -0.366     0.288
C8    -1.241  -1.115  0.095   1.674      -1.997     2.087
C9    -2.560  -1.502  -0.407  0.088      -0.197     0.161
C10   -3.469  -2.277  0.517   -0.017     -0.003     -0.003
C11   -2.826  -2.971  -0.639  -0.043     -0.003     -0.038
H12   4.008   3.999   -0.303  0.005      0.012      0.004
H13   4.213   2.343   -0.912  -0.021     0.019      0.006
H14   2.658   3.195   -1.131  0.005      -0.004     0.005
H15   2.444   0.948   1.778   -0.001     0.009      -0.023
H16   3.075   0.625   0.161   -0.004     0.001      0.005
H17   -0.607  -1.917  0.909   -1.915     2.415      -2.459
H18   -3.015  -0.794  -1.082  0.024      0.022      0.001
H19   -3.100  -2.495  1.508   0.015      0.008      -0.010
H20   -4.523  -2.055  0.461   -0.001     0.001      -0.004
H21   -2.020  -3.658  -0.432  0.016      0.008      0.006
H22   -3.438  -3.227  -1.490  0.014      0.013      0.024

# CS[C@@H]1CC[C@H]1C1CC1

atom  x (Å)   y (Å)   z (Å)   Fx (eV/Å)  Fy (eV/Å)  Fz (eV/Å)
C1    -0.047  -2.628  -1.244  0.141      0.217      2.385
S2    0.901   -1.298  -2.007  -0.031     -0.041     0.051
C3    0.010   0.121   -1.373  0.032      0.008      -0.006
C4    0.426   1.490   -1.943  -0.044     0.012      -0.002
C5    0.133   2.093   -0.551  -0.042     -0.004     0.002
C6    0.293   0.675   0.047   -0.006     -0.005     0.005
C7    -0.573  0.248   1.187   -0.014     -0.005     -0.014
C8    -0.131  0.532   2.594   -0.021     -0.002     0.029
C9    -0.127  -0.881  2.076   0.012      0.037      -0.002
H10   -1.079  -2.609  -1.589  -0.015     0.023      0.095
H11   0.412   -3.564  -1.554  0.007      0.007      0.093
H12   -0.016  -2.550  -0.052  -0.101     -0.216     -2.637
H13   -1.062  -0.040  -1.506  -0.017     -0.006     -0.002
H14   1.493   1.506   -2.160  0.026      0.002      -0.006
H15   -0.125  1.864   -2.802  0.006      -0.007     0.013
H16   -0.902  2.430   -0.475  0.031      -0.010     -0.005
H17   0.792   2.874   -0.182  0.005      0.004      0.001
H18   1.344   0.495   0.286   0.008      -0.003     0.003
H19   -1.639  0.319   1.001   0.012      -0.002     0.003
H20   -0.882  0.800   3.321   0.019      0.001      -0.011
H21   0.824   1.021   2.723   0.009      -0.004     -0.002
H22   -0.873  -1.562  2.456   -0.016     -0.008     0.006
H23   0.832   -1.328  1.857   0.001      0.002      0.002

# C/C=C\C=C\c1ccc(F)cc1

atom  x (Å)   y (Å)   z (Å)   Fx (eV/Å)  Fy (eV/Å)  Fz (eV/Å)
C1    1.398   3.834   0.330   -0.030     -0.030     0.012
C2    0.256   3.636   -0.613  -0.006     0.022      0.001
C3    -0.382  2.484   -0.881  0.011      -0.018     0.003
C4    -0.082  1.184   -0.314  0.020      0.041      0.013
C5    -0.773  0.078   -0.643  -0.005     -0.035     -0.006
C6    -0.542  -1.277  -0.143  0.000      -0.011     -0.001
C7    0.344   -1.567  0.903   -0.046     0.009      -0.060
C8    0.548   -2.869  1.332   -2.410     0.756      -2.835
C9    -0.146  -3.892  0.710   -0.078     0.062      -0.107
F10   0.051   -5.155  1.123   0.010      0.003      0.017
C11   -1.038  -3.654  -0.318  0.012      -0.027     0.021
C12   -1.230  -2.343  -0.734  0.006      0.020      -0.004
H13   1.678   2.921   0.850   -0.002     0.007      -0.005
H14   2.276   4.200   -0.203  0.024      0.014      -0.017
H15   1.146   4.584   1.080   0.003      0.000      0.003
H16   -0.088  4.524   -1.130  0.005      -0.008     0.008
H17   -1.199  2.509   -1.593  -0.004     0.002      0.000
H18   0.738   1.113   0.390   -0.011     0.001      -0.005
H19   -1.575  0.175   -1.367  -0.007     0.005      -0.009
H20   0.877   -0.767  1.397   0.004      -0.003     0.001
H21   1.173   -3.081  2.074   2.502      -0.816     2.962
H22   -1.564  -4.478  -0.777  0.001      0.005      0.004
H23   -1.922  -2.139  -1.540  0.002      -0.001     0.006